Computed bond dissociation enthalpies (gas phase, 298.15 K, some bonds left out, ±0.02 eV)

OB(O)CC(O)(O)S:

bond: radicals formed; bond dissociation enthalpy (eV)
- B-O: hydroxyl radical, [OH] + O[B]CC(O)(O)S; 6.561
- O-H: [O]B(O)CC(O)(O)S + hydrogen atom, [H]; 4.992
- C-B: O[B]O + [CH2]C(O)(O)S; 4.559
- C-H: OB(O)[CH]C(O)(O)S + hydrogen atom, [H]; 4.091
- C-O: OB(O)C[C](O)S + hydroxyl radical, [OH]; 4.083
- S-H: OB(O)CC(O)(O)[S] + hydrogen atom, [H]; 3.821
- C-C: [CH2]B(O)O + O[C](O)S; 3.623
- C-S: OB(O)C[C](O)O + sulfanyl radical, [SH]; 3.035

OC(O)(Br)CCCl:

- C-O: hydroxyl radical, [OH] + O[C](Br)CCCl; 4.341
- C-H: OC(O)(Br)[CH]CCl + hydrogen atom, [H]; 4.337
- C-H: OC(O)(Br)C[CH]Cl + hydrogen atom, [H]; 4.248
- C-C: [CH2]C(O)(O)Br + [CH2]Cl; 3.894
- C-C: O[C](O)Br + [CH2]CCl; 3.887
- C-Cl: [CH2]CC(O)(O)Br + chlorine atom, [Cl]; 3.677
- C-Br: O[C](O)CCCl + bromine atom, [Br]; 2.996

OC(O)(CCl)C(F)F:

- C-F: OC(O)([CH]F)CCl + fluorine atom, [F]; 5.231
- O-H: [O]C(O)(CCl)C(F)F + hydrogen atom, [H]; 4.823
- C-H: OC(O)(CCl)[C](F)F + hydrogen atom, [H]; 4.477
- C-H: OC(O)([CH]Cl)C(F)F + hydrogen atom, [H]; 4.313
- C-O: hydroxyl radical, [OH] + O[C](CCl)C(F)F; 4.210
- C-C: O[C](O)CCl + F[CH]F; 3.840
- C-C: O[C](O)C(F)F + [CH2]Cl; 3.754
- C-Cl: [CH2]C(O)(O)C(F)F + chlorine atom, [Cl]; 3.680

OC(O)(CF)CC1CC1:

- C-F: [CH2]C(O)(O)CC1CC1 + fluorine atom, [F]; 4.899
- C-H: OC(O)(CF)CC1[CH]C1 + hydrogen atom, [H]; 4.725
- O-H: [O]C(O)(CF)CC1CC1 + hydrogen atom, [H]; 4.651
- C-H: OC(O)(CF)C[C]1CC1 + hydrogen atom, [H]; 4.642
- C-H: OC(O)([CH]F)CC1CC1 + hydrogen atom, [H]; 4.411
- C-C: [CH2]C(O)(O)CF + [CH]1CC1; 4.361
- C-O: hydroxyl radical, [OH] + O[C](CF)CC1CC1; 4.323
- C-H: OC(O)([CH]C1CC1)CF + hydrogen atom, [H]; 4.258
- C-C: O[C](O)CC1CC1 + [CH2]F; 3.955
- C-C: O[C](O)CF + [CH2]C1CC1; 3.742